Geometry and vibrations of CO[C@H](O)/C=C\C(F)F, C5H8F2O2 (calculated, isolated molecules, Å, at the energy minimum)

Frequencies (harmonic, cm-1): 6, 66, 116, 135, 180, 232, 255, 338, 388, 410, 472, 515, 584, 645, 716, 763, 946, 1002, 1012, 1046, 1088, 1126, 1146, 1158, 1188, 1224, 1252, 1287, 1355, 1379, 1394, 1440, 1459, 1481, 1499, 1522, 1723, 3008, 3019, 3101, 3158, 3159, 3182, 3200, 3798
Zero-point energy: 83.2 kcal/mol
Entropy at 298.15 K (vibrations below 60 cm^-1 counted as 60): 408.0 J/(mol K)
Rotational constants (GHz): 4.133, 0.742, 0.689

17
CO[C@H](O)/C=C\C(F)F
H -3.394 1.350 -0.998
H -3.051 -0.391 -0.889
F 2.492 -0.044 1.934
H -2.976 0.622 0.570
C 2.201 -0.867 0.883
H 0.762 0.879 -1.763
H -0.164 0.756 1.443
F 3.293 -1.656 0.696
O -0.558 -0.065 1.132
C 1.981 -0.053 -0.349
H -0.868 -1.047 -0.564
H 1.367 -1.495 1.174
H 2.892 0.258 -0.844
C -2.790 0.597 -0.502
O -1.437 0.902 -0.797
C -0.548 -0.040 -0.273
C 0.798 0.296 -0.853